Proton affinities (computed, isolated molecules, 298.15 K, ±0.6 kcal/mol):

COC(=O)c1cccc(CCS(C)(=O)=O)c1:

ion formed: atom; proton affinity (kcal/mol)
COC(=[OH+])c1cccc(CCS(C)(=O)=O)c1: O; 215.5
C[OH+]C(=O)c1cccc(CCS(C)(=O)=O)c1: O; 201.3

COC(=O)c1cccc(CCS)c1:

COC(=[OH+])c1cccc(CCS)c1: O; 205.3
COC(=O)c1cccc(CC[SH2+])c1: S; 194.4

COC(=O)c1cccc(CCSC)c1:

COC(=[OH+])c1cccc(CCSC)c1: O; 207.0
COC(=O)c1cccc(CC[SH+]C)c1: S; 206.7
C[OH+]C(=O)c1cccc(CCSC)c1: O; 185.7

COC(=O)c1cccc(CC[N+](=O)[O-])c1:

COC(=[OH+])c1cccc(CC[N+](=O)[O-])c1: O; 206.0
C[OH+]C(=O)c1cccc(CC[N+](=O)[O-])c1: O; 184.7